# Geometry, computed (isolated molecules, Å, at the energy minimum)

## COC[C@H](O)[C@@H](O)C(C)=O, C6H12O4

22
COC[C@H](O)[C@@H](O)C(C)=O
C 1.871 2.799 0.214
O 1.086 1.705 -0.206
C 0.073 1.405 0.726
C -0.706 0.215 0.200
O -1.830 -0.043 1.013
C 0.177 -1.028 0.125
O 0.550 -1.389 1.433
C -0.547 -2.190 -0.532
C -1.134 -1.983 -1.895
O -0.625 -3.245 0.063
H 2.624 2.970 -0.549
H 1.260 3.699 0.327
H 2.362 2.586 1.167
H 0.504 1.164 1.704
H -0.613 2.250 0.845
H -1.077 0.462 -0.795
H -1.491 -0.479 1.803
H 1.058 -0.791 -0.480
H 0.345 -2.333 1.501
H -2.102 -1.492 -1.780
H -1.281 -2.943 -2.380
H -0.503 -1.338 -2.504

Rotational constants (GHz): 2.259, 0.721, 0.705

## COC[C@H](O)[C@@H](O)C(C)C, C7H16O3

26
COC[C@H](O)[C@@H](O)C(C)C
C -3.128 1.441 0.370
O -1.724 1.374 0.479
C -1.304 0.177 1.103
C 0.195 0.258 1.282
O 0.523 1.368 2.115
C 0.979 0.377 -0.022
O 2.360 0.462 0.295
C 0.781 -0.777 -1.000
C 1.111 -2.133 -0.384
C 1.615 -0.540 -2.254
H -3.373 2.382 -0.114
H -3.513 0.615 -0.233
H -3.599 1.407 1.357
H -1.779 0.081 2.085
H -1.583 -0.692 0.497
H 0.538 -0.625 1.821
H 0.017 2.113 1.775
H 0.657 1.301 -0.518
H 2.422 1.061 1.046
H -0.274 -0.764 -1.290
H 1.047 -2.915 -1.140
H 0.429 -2.400 0.423
H 2.125 -2.126 0.015
H 1.417 -1.315 -2.995
H 1.386 0.427 -2.701
H 2.676 -0.557 -2.011

Rotational constants (GHz): 1.784, 0.824, 0.695

## COC[C@H](O)[C@H](O)C(N)=O, C5H11NO4

21
COC[C@H](O)[C@H](O)C(N)=O
C -1.198 1.015 2.822
O -0.339 0.628 1.768
C -0.732 1.204 0.534
C 0.198 0.725 -0.564
O -0.155 1.471 -1.701
C 0.045 -0.781 -0.823
O 0.311 -1.565 0.322
C 0.986 -1.197 -1.945
N 1.797 -2.224 -1.662
O 0.978 -0.608 -3.022
H -0.811 0.576 3.736
H -1.216 2.102 2.921
H -2.216 0.657 2.647
H -0.678 2.294 0.587
H -1.763 0.921 0.291
H 1.234 0.917 -0.255
H 0.215 1.001 -2.466
H -0.975 -0.950 -1.190
H 0.092 -1.029 1.098
H 2.453 -2.532 -2.355
H 1.773 -2.625 -0.742

Rotational constants (GHz): 2.459, 0.802, 0.630

## COC[C@H](O)[C@H](O)C1CC1, C7H14O3

24
COC[C@H](O)[C@H](O)C1CC1
C -0.659 2.779 -0.400
O -0.944 1.437 -0.073
C -0.822 0.584 -1.199
C -1.183 -0.836 -0.806
O -2.563 -0.951 -0.525
C -0.367 -1.377 0.370
O -0.748 -0.721 1.570
C 1.123 -1.331 0.118
C 2.071 -1.452 1.272
C 1.951 -0.148 0.533
H 0.369 2.884 -0.758
H -0.790 3.371 0.501
H -1.342 3.140 -1.174
H -1.506 0.917 -1.986
H 0.204 0.622 -1.581
H -0.988 -1.466 -1.678
H -2.667 -0.722 0.404
H -0.665 -2.418 0.510
H -0.707 0.226 1.386
H 1.423 -1.823 -0.799
H 2.968 -2.035 1.135
H 1.626 -1.494 2.254
H 2.763 0.147 -0.114
H 1.453 0.664 1.041

Rotational constants (GHz): 1.683, 1.088, 0.817

## COC[C@H](O)[C@@H](O)CC(=O)O, C6H12O5

23
COC[C@H](O)[C@@H](O)CC(=O)O
C 0.752 2.625 2.249
O 0.235 1.848 1.190
C 1.170 0.880 0.744
C 0.612 0.142 -0.457
O 0.566 0.967 -1.604
C -0.774 -0.447 -0.175
O -1.750 0.587 -0.177
C -1.206 -1.425 -1.247
C -0.457 -2.723 -1.189
O 0.369 -3.029 -0.367
O -0.824 -3.551 -2.186
H 0.998 1.997 3.110
H 1.651 3.158 1.932
H -0.012 3.342 2.533
H 1.378 0.166 1.550
H 2.105 1.372 0.460
H 1.303 -0.672 -0.678
H -0.242 1.486 -1.528
H -0.750 -0.957 0.792
H -1.467 1.222 0.492
H -2.269 -1.643 -1.134
H -1.078 -0.988 -2.237
H -0.307 -4.358 -2.072

Rotational constants (GHz): 2.297, 0.532, 0.511

## COC[C@H](O)[C@@H](O)CC(C)C, C8H18O3

29
COC[C@H](O)[C@@H](O)CC(C)C
C -3.872 0.451 1.752
O -2.484 0.239 1.611
C -2.183 -0.514 0.449
C -0.697 -0.816 0.391
O -0.324 -1.777 1.357
C 0.160 0.445 0.540
O 0.148 0.863 1.902
C 1.620 0.225 0.186
C 1.908 -0.247 -1.237
C 1.323 0.687 -2.291
C 3.413 -0.382 -1.432
H -4.024 1.028 2.659
H -4.401 -0.501 1.834
H -4.271 1.006 0.898
H -2.480 0.052 -0.444
H -2.737 -1.458 0.466
H -0.513 -1.263 -0.588
H -0.115 -1.277 2.155
H -0.267 1.231 -0.092
H -0.777 1.013 2.132
H 2.141 1.170 0.363
H 2.027 -0.498 0.896
H 1.467 -1.240 -1.371
H 0.236 0.738 -2.243
H 1.712 1.700 -2.157
H 1.595 0.356 -3.293
H 3.848 -1.054 -0.693
H 3.898 0.591 -1.327
H 3.648 -0.768 -2.424

Rotational constants (GHz): 2.130, 0.509, 0.494